## Tautomeric equilibria, computed (isolated molecules, 298.15 K, from a machine-learned potential, ±0.6 kcal/mol)

{"tautomer_a": "O=C(O)CC(=O)OC1CO1", "tautomer_b": "O=C(O)C=C(O)OC1CO1", "delta_h_a_to_b_kcal_per_mol": 7.3, "delta_g_a_to_b_kcal_per_mol": 8.1}
{"tautomer_a": "O=C(O)CC(=O)OC1CO1", "tautomer_b": "O=C(C=C(O)O)OC1CO1", "delta_h_a_to_b_kcal_per_mol": 6.6, "delta_g_a_to_b_kcal_per_mol": 7.3}
{"tautomer_a": "O=C(O)CC(=O)OCc1ccccc1", "tautomer_b": "O=C(C=C(O)O)OCc1ccccc1", "delta_h_a_to_b_kcal_per_mol": 7.8, "delta_g_a_to_b_kcal_per_mol": 8.6}
{"tautomer_a": "O=C(O)CC(=O)OCc1ccccc1", "tautomer_b": "O=C(O)C=C(O)OCc1ccccc1", "delta_h_a_to_b_kcal_per_mol": 8.8, "delta_g_a_to_b_kcal_per_mol": 9.7}
{"tautomer_a": "O=C(O)CC(=O)OF", "tautomer_b": "O=C(C=C(O)O)OF", "delta_h_a_to_b_kcal_per_mol": 6.4, "delta_g_a_to_b_kcal_per_mol": 7.8}
{"tautomer_a": "O=C(O)CC(=O)OF", "tautomer_b": "O=C(O)C=C(O)OF", "delta_h_a_to_b_kcal_per_mol": 18.4, "delta_g_a_to_b_kcal_per_mol": 18.3}
{"tautomer_a": "O=C(O)CC(=O)OOC(F)(F)F", "tautomer_b": "O=C(C=C(O)O)OOC(F)(F)F", "delta_h_a_to_b_kcal_per_mol": 6.6, "delta_g_a_to_b_kcal_per_mol": 7.6}
{"tautomer_a": "O=C(O)CC(=O)OOC(F)(F)F", "tautomer_b": "O=C(O)C=C(O)OOC(F)(F)F", "delta_h_a_to_b_kcal_per_mol": 7.6, "delta_g_a_to_b_kcal_per_mol": 8.9}
{"tautomer_a": "O=C(O)CC(=O)OOc1ccccc1", "tautomer_b": "O=C(C=C(O)O)OOc1ccccc1", "delta_h_a_to_b_kcal_per_mol": 7.8, "delta_g_a_to_b_kcal_per_mol": 9.1}
{"tautomer_a": "O=C(O)CC(=O)OOc1ccccc1", "tautomer_b": "O=C(O)C=C(O)OOc1ccccc1", "delta_h_a_to_b_kcal_per_mol": 7.7, "delta_g_a_to_b_kcal_per_mol": 9.1}
{"tautomer_a": "O=C(O)CC(=O)OS", "tautomer_b": "O=C(C=C(O)O)OS", "delta_h_a_to_b_kcal_per_mol": 7.0, "delta_g_a_to_b_kcal_per_mol": 7.9}
{"tautomer_a": "O=C(O)CC(=O)OS", "tautomer_b": "O=C(O)C=C(O)OS", "delta_h_a_to_b_kcal_per_mol": 8.7, "delta_g_a_to_b_kcal_per_mol": 10.0}
{"tautomer_a": "O=C(O)CC(=O)Oc1ccc(C(F)(F)F)cc1", "tautomer_b": "O=C(O)C=C(O)Oc1ccc(C(F)(F)F)cc1", "delta_h_a_to_b_kcal_per_mol": 8.1, "delta_g_a_to_b_kcal_per_mol": 9.3}
{"tautomer_a": "O=C(O)CC(=O)Oc1ccc(C(F)(F)F)cc1", "tautomer_b": "O=C(C=C(O)O)Oc1ccc(C(F)(F)F)cc1", "delta_h_a_to_b_kcal_per_mol": 7.1, "delta_g_a_to_b_kcal_per_mol": 8.3}
{"tautomer_a": "O=C(O)CC(=O)Oc1ccc(F)cc1", "tautomer_b": "O=C(O)C=C(O)Oc1ccc(F)cc1", "delta_h_a_to_b_kcal_per_mol": 8.0, "delta_g_a_to_b_kcal_per_mol": 9.2}
{"tautomer_a": "O=C(O)CC(=O)Oc1ccc(F)cc1", "tautomer_b": "O=C(C=C(O)O)Oc1ccc(F)cc1", "delta_h_a_to_b_kcal_per_mol": 7.3, "delta_g_a_to_b_kcal_per_mol": 8.3}